A distorted molecule: computed positions (Å) and forces (eV/Å, ±0.009); atoms in the order of the SMILES, hydrogens last

C=C[C@@H](C=O)S/C=C\c1ccc([N+](=O)[O-])cc1

Energy above the relaxed shape: 5.29 eV

C1: at (5.19, -0.42, -0.08); force (6.11, -4.59, -2.90)
C2: at (4.22, -0.22, 0.70); force (-2.93, 5.40, 2.06)
C3: at (3.09, -1.00, 0.80); force (-5.57, -6.81, 1.98)
C4: at (2.60, -1.22, 2.35); force (-0.86, -0.54, 0.23)
O5: at (2.18, -2.29, 2.85); force (1.52, 3.11, -1.78)
S6: at (1.39, -0.32, 0.00); force (3.47, 2.28, -0.14)
C7: at (0.30, -1.46, 0.48); force (5.27, -5.31, 1.37)
C8: at (-0.96, -1.54, 0.22); force (-2.24, 3.81, -1.90)
C9: at (-1.76, -0.42, -0.32); force (-1.56, 2.26, 0.08)
C10: at (-1.28, 0.76, -1.06); force (3.42, -5.84, 1.71)
C11: at (-1.98, 1.79, -1.48); force (-3.46, 1.59, -0.79)
C12: at (-3.35, 1.81, -1.16); force (-1.17, -3.26, 1.45)
N13: at (-4.22, 2.84, -1.68); force (4.23, 3.11, 0.64)
O14: at (-5.31, 2.87, -1.17); force (-1.52, 0.74, -1.02)
O15: at (-3.56, 3.83, -2.30); force (-2.99, -3.07, 1.23)
C16: at (-4.00, 0.73, -0.30); force (9.50, 0.31, -3.84)
C17: at (-3.13, -0.38, 0.07); force (2.23, 7.19, -5.24)
H18: at (5.33, -1.56, -0.50); force (-0.71, 2.86, 0.65)
H19: at (6.18, 0.06, -0.08); force (-1.09, 0.44, -0.21)
H20: at (3.94, 0.80, 1.14); force (1.29, -1.03, -0.29)
H21: at (3.13, -2.15, 0.45); force (0.29, 2.61, 0.21)
H22: at (2.54, -0.22, 2.90); force (0.12, -1.32, -0.36)
H23: at (1.00, -2.47, 0.80); force (-2.73, 2.60, -0.37)
H24: at (-1.54, -2.30, 0.52); force (-1.69, -3.10, 1.07)
H25: at (-0.24, 0.61, -1.37); force (-0.60, 0.71, -0.05)
H26: at (-1.57, 2.49, -2.16); force (0.17, 0.63, -0.15)
H27: at (-4.88, 0.83, 0.06); force (-5.70, 0.59, 1.93)
H28: at (-3.48, -1.04, 0.64); force (-2.82, -5.36, 4.43)

Bond to hydrogen, length, relaxed length, force on H away from its neighbour:
C1–H18 1.22 1.08 -2.97
C1–H19 1.10 1.09 -0.79
C2–H20 1.15 1.08 -1.34
C3–H21 1.20 1.08 -2.55
C4–H22 1.14 1.11 -1.33
C7–H23 1.27 1.09 -3.67
C8–H24 1.00 1.09 3.65
C10–H25 1.10 1.08 -0.65
C11–H26 1.06 1.08 0.58
C16–H27 0.96 1.08 6.04
C17–H28 0.94 1.08 7.50